Calculated molecules in contact (gas phase, best geometry found, against the relaxed molecules far apart, machine-learned potential, ±0.004 eV):

pair,binding energy (eV),closest contact
ammonia (N) with naphthalene (c1ccc2ccccc2c1),0.123,H···C 2.90 Å
C[C@@H](Br)C=O with acetylene (C#C),0.139,O···H 2.35 Å
C#CCC#N with benzene (c1ccccc1),0.222,H···C 2.76 Å
O[C@@H](S)[C@@H]1CO1 with acetonitrile (CC#N),0.230,H···N 1.97 Å
O=C(O)C[SiH3] with fluoroform (FC(F)F),0.259,O···H 2.23 Å
COC(=S)CS with acetamide (CC(N)=O),0.266,H···H 2.51 Å
ammonium ([NH4+]) with phenol (Oc1ccccc1),0.910,H···O 1.63 Å
acetate (CC(=O)[O-]) with ethylene glycol (OCCO),1.135,O···H 1.63 Å